## Conformers (computed, isolated molecules, atoms numbered as in the SMILES, hydrogens last, ±0.1 kcal/mol)

### CN(C)C[C@@H](O)CC(F)(F)F

conformer  shape                                                                                                                     relative energy (kcal/mol)
1          C1-N2-C4-C5 75°; N2-C4-C5-O6 47°; C4-C5-O6-H21 -30°; C4-C5-C7-C8 66°; C5-C7-C8-F9 170°; hydrogen bond O6-H···N2 2.08 Å    0.00
2          C1-N2-C4-C5 78°; N2-C4-C5-O6 50°; C4-C5-O6-H21 -34°; C4-C5-C7-C8 77°; C5-C7-C8-F9 -64°; hydrogen bond O6-H···N2 2.11 Å    0.04
3          C1-N2-C4-C5 75°; N2-C4-C5-O6 49°; C4-C5-O6-H21 -33°; C4-C5-C7-C8 165°; C5-C7-C8-F9 -176°; hydrogen bond O6-H···N2 2.13 Å  0.61
4          C1-N2-C4-C5 168°; N2-C4-C5-O6 -179°; C4-C5-O6-H21 -178°; C4-C5-C7-C8 165°; C5-C7-C8-F9 176°                               1.58
5          C1-N2-C4-C5 76°; N2-C4-C5-O6 52°; C4-C5-O6-H21 -33°; C4-C5-C7-C8 -47°; C5-C7-C8-F9 -170°; hydrogen bond O6-H···N2 2.15 Å  1.89

### N#Cc1cccc(/C=C\Cc2ccccc2)c1

conformer  shape                                                        relative energy (kcal/mol)
1          C6-C7-C8-C9 -37°; C8-C9-C10-C11 106°; C9-C10-C11-C12 155°    0.00
2          C6-C7-C8-C9 -145°; C8-C9-C10-C11 -96°; C9-C10-C11-C12 152°   0.28
3          C6-C7-C8-C9 -43°; C8-C9-C10-C11 -131°; C9-C10-C11-C12 -110°  0.54
4          C6-C7-C8-C9 47°; C8-C9-C10-C11 122°; C9-C10-C11-C12 -68°     0.60
5          C6-C7-C8-C9 138°; C8-C9-C10-C11 -31°; C9-C10-C11-C12 134°    0.94

### CC(=O)[C@@H]1[C@@H](C(C)=O)CC[C@@H]1C#CCNCOc1nnc(F)s1

conformer  shape                                                                                                  relative energy (kcal/mol)
1          C1-C2-C4-C5 178°; C4-C5-C6-C7 -162°; C13-C14-N15-C16 -53°; C14-N15-C16-O17 -59°; N15-C16-O17-C18 163°  0.00
2          C1-C2-C4-C5 -46°; C4-C5-C6-C7 -161°; C13-C14-N15-C16 -52°; C14-N15-C16-O17 -61°; N15-C16-O17-C18 162°  2.13
3          C1-C2-C4-C5 8°; C4-C5-C6-C7 -173°; C13-C14-N15-C16 174°; C14-N15-C16-O17 56°; N15-C16-O17-C18 69°      6.64
4          C1-C2-C4-C5 14°; C4-C5-C6-C7 76°; C13-C14-N15-C16 167°; C14-N15-C16-O17 -57°; N15-C16-O17-C18 -65°     7.34
5          C1-C2-C4-C5 -145°; C4-C5-C6-C7 45°; C13-C14-N15-C16 180°; C14-N15-C16-O17 58°; N15-C16-O17-C18 68°     7.95

### CC(=O)[C@@H]1[C@H](C#CCNCOc2nnc(F)s2)CC[C@@H]1C(C)=O

conformer  shape                                                                                               relative energy (kcal/mol)
1          C1-C2-C4-C5 -107°; C7-C8-N9-C10 -53°; C8-N9-C10-O11 -54°; N9-C10-O11-C12 -67°; C10-O11-C12-N13 1°   0.00
2          C1-C2-C4-C5 -42°; C7-C8-N9-C10 62°; C8-N9-C10-O11 57°; N9-C10-O11-C12 68°; C10-O11-C12-N13 -4°      0.95
3          C1-C2-C4-C5 -117°; C7-C8-N9-C10 -47°; C8-N9-C10-O11 -53°; N9-C10-O11-C12 166°; C10-O11-C12-N13 21°  1.03
4          C1-C2-C4-C5 51°; C7-C8-N9-C10 -86°; C8-N9-C10-O11 57°; N9-C10-O11-C12 67°; C10-O11-C12-N13 -2°      1.25
5          C1-C2-C4-C5 -108°; C7-C8-N9-C10 -74°; C8-N9-C10-O11 69°; N9-C10-O11-C12 -174°; C10-O11-C12-N13 1°   2.22